Calculated bond strengths (gas phase, 298.15 K, machine-learned potential, ±1.8 kJ/mol)

Cc1ncc[nH]1

bond	radicals formed	bond dissociation enthalpy (kJ/mol)
C-H	[CH2]c1ncc[nH]1 + hydrogen atom ([H])	376.2
N-H	CC1=NC=C[N]1 + hydrogen atom ([H])	389.6
C-C	methyl radical ([CH3]) + [c]1ncc[nH]1	459.7
C-H	Cc1n[c]c[nH]1 + hydrogen atom ([H])	491.7
C-H	Cc1nc[c][nH]1 + hydrogen atom ([H])	502.3

Fc1c[nH]c(Br)n1

bond	radicals formed	bond dissociation enthalpy (kJ/mol)
C-Br	Fc1c[nH][c]n1 + bromine atom ([Br])	351.6
N-H	FC1=C[N]C(Br)=N1 + hydrogen atom ([H])	372.3
C-H	Fc1[c][nH]c(Br)n1 + hydrogen atom ([H])	512.8
C-F	fluorine atom ([F]) + Brc1n[c]c[nH]1	540.3

Fc1c[nH]c(Cl)n1

bond	radicals formed	bond dissociation enthalpy (kJ/mol)
N-H	FC1=C[N]C(Cl)=N1 + hydrogen atom ([H])	369.6
C-Cl	Fc1c[nH][c]n1 + chlorine atom ([Cl])	414.9
C-H	Fc1[c][nH]c(Cl)n1 + hydrogen atom ([H])	513.2
C-F	fluorine atom ([F]) + Clc1n[c]c[nH]1	540.7

Fc1c[nH]c(S)n1

bond	radicals formed	bond dissociation enthalpy (kJ/mol)
S-H	Fc1c[nH]c([S])n1 + hydrogen atom ([H])	311.7
N-H	FC1=C[N]C(S)=N1 + hydrogen atom ([H])	349.0
C-S	Fc1c[nH][c]n1 + sulfanyl radical ([SH])	385.1
C-H	Fc1[c][nH]c(S)n1 + hydrogen atom ([H])	500.1
C-F	fluorine atom ([F]) + Sc1n[c]c[nH]1	541.1

Fc1c[nH]cn1

bond	radicals formed	bond dissociation enthalpy (kJ/mol)
N-H	FC1=C[N]C=N1 + hydrogen atom ([H])	385.4
C-H	Fc1c[nH][c]n1 + hydrogen atom ([H])	492.9
C-H	Fc1[c][nH]cn1 + hydrogen atom ([H])	512.4
C-F	fluorine atom ([F]) + [c]1c[nH]cn1	541.4

Fc1nc(Br)c[nH]1

bond	radicals formed	bond dissociation enthalpy (kJ/mol)
C-Br	Fc1n[c]c[nH]1 + bromine atom ([Br])	355.7
N-H	FC1=NC(Br)=C[N]1 + hydrogen atom ([H])	364.6
C-H	Fc1nc(Br)[c][nH]1 + hydrogen atom ([H])	512.4
C-F	fluorine atom ([F]) + Brc1c[nH][c]n1	540.7

Fc1nc(Cl)c[nH]1

bond	radicals formed	bond dissociation enthalpy (kJ/mol)
N-H	FC1=NC(Cl)=C[N]1 + hydrogen atom ([H])	363.6
C-Cl	Fc1n[c]c[nH]1 + chlorine atom ([Cl])	418.5
C-H	Fc1nc(Cl)[c][nH]1 + hydrogen atom ([H])	512.7
C-F	fluorine atom ([F]) + Clc1c[nH][c]n1	540.9

Fc1nc(S)c[nH]1

bond	radicals formed	bond dissociation enthalpy (kJ/mol)
S-H	Fc1nc([S])c[nH]1 + hydrogen atom ([H])	324.7
N-H	FC1=NC(S)=C[N]1 + hydrogen atom ([H])	347.0
C-S	Fc1n[c]c[nH]1 + sulfanyl radical ([SH])	388.6
C-H	Fc1nc(S)[c][nH]1 + hydrogen atom ([H])	496.2
C-F	fluorine atom ([F]) + Sc1c[nH][c]n1	539.7